# Dissociation curves (computed, isolated molecules, molecules kept rigid in the shapes that they have in contact, zero with the same shapes far apart, ±0.4 kJ/mol)

## C#CCCOC and dimethylamine, CNC, O···H

distance (Å): interaction energy (kJ/mol)
1.77: -5
1.97: -16
2.17: -18
2.37: -17
2.57: -15
2.87: -11
3.17: -8
3.67: -4
4.17: -2
5.17: -1
6.17: 0
8.17: 0

## CP(C)/C=C/N and methylamine, CN, H···N

1.68: -11
1.88: -24
2.08: -27
2.28: -26
2.48: -22
2.78: -17
3.08: -13
3.58: -8
4.08: -5
5.08: -2
6.08: -1
8.08: 0

## C=COCCl and dimethylamine, CNC, Cl···N

3.01: -13
3.21: -21
3.41: -22
3.61: -21
3.81: -19
4.11: -15
4.41: -11
4.91: -7
5.41: -4
6.41: -2
7.41: -1
9.41: 0

## hydrogen fluoride, F and hydrogen, [H][H], H···H

1.62: 0
1.82: -4
2.02: -4
2.22: -4
2.42: -3
2.72: -2
3.02: -2
3.52: -1
4.02: 0
5.02: 0
6.02: 0
8.02: 0

## ethylene glycol, OCCO and cyclopentadiene, C1=CCC=C1, H···C

1.99: -11
2.19: -24
2.39: -27
2.59: -26
2.79: -22
3.09: -17
3.39: -12
3.89: -7
4.39: -4
5.39: -2
6.39: -1
8.39: 0

## ethylene oxide, C1CO1 and cyclopentane, C1CCCC1, O···C

2.97: -5
3.17: -11
3.37: -12
3.57: -11
3.77: -10
4.07: -7
4.37: -5
4.87: -3
5.37: -2
6.37: -1
7.37: 0
9.37: 0